Reaction energies, calculated (gas phase, 298.15 K, from a machine-learned potential, ±0.6 kcal/mol):

reaction: type, ΔH (kcal/mol), ΔG (kcal/mol), log10 K
- C#CCC=[N+]=[N-] + [H][H] ⇌ C=CCC=[N+]=[N-]: hydrogenation of the C#C bond to C=C, -41.8, -33.3, 24.4
- C#CCC=[N+]=[N-] + ClCl ⇌ C#CC(Cl)C=[N+]=[N-] + Cl: chlorination of a saturated carbon, -27.6, -27.0, 19.8
- CC(O)C(O)Cl ⇌ C=CC(O)Cl + O: loss of water, 16.6, 5.0, -3.7
- CC(O)C(O)Cl ⇌ CC(O)=CCl + O: loss of water, 9.3, -2.3, 1.7
- CSC1CNCN1 + ClCl ⇌ CSC1NCNC1Cl + Cl: chlorination of a saturated carbon, -33.6, -33.4, 24.5
- CSC1CNCN1 + OO ⇌ CS(=O)C1CNCN1 + O: oxidation of the sulfur atom with hydrogen peroxide, -52.3, -50.9, 37.3
- Fc1ccc(CP)cc1 + O[N+](=O)[O-] ⇌ O=[N+]([O-])c1cc(CP)ccc1F + O: nitration of the aromatic ring with nitric acid, -23.4, -21.9, 16.1
- Fc1ccc(CP)cc1 + ClCl ⇌ Fc1ccc(CP)cc1Cl + Cl: chlorination of the aromatic ring, -26.8, -26.2, 19.2
- N#Cc1ccc(F)cc1 + O ⇌ NC(=O)c1ccc(F)cc1: addition of water to the C≡N bond, -17.9, -6.9, 5.1
- N#Cc1ccc(F)cc1 + O[N+](=O)[O-] ⇌ N#Cc1ccc(F)c([N+](=O)[O-])c1 + O: nitration of the aromatic ring with nitric acid, -20.4, -19.6, 14.4
- C=COC(=O)CC + ClCl ⇌ C=COC(=O)CCCl + Cl: chlorination of a saturated carbon, -27.3, -26.9, 19.7
- C=COC(=O)CC + [H][H] ⇌ CCOC(=O)CC: hydrogenation of the C=C bond, -30.6, -22.0, 16.1